**Bond dissociation enthalpy by substituent, computed (gas phase, 298.15 K, from a machine-learned potential, ±0.6 kcal/mol)**

substituent: molecule | product | bond dissociation enthalpy (kcal/mol)
ethyl: CCCC(=O)OC(C)CCc1ccccc1 | [CH2]C(CCc1ccccc1)OC(=O)CCC + [H] | 102.8
2-oxopropyl: CC(=O)CCC(=O)OC(C)CCc1ccccc1 | [CH2]C(CCc1ccccc1)OC(=O)CCC(C)=O + [H] | 102.9
H: CC(=O)OC(C)CCc1ccccc1 | [CH2]C(CCc1ccccc1)OC(C)=O + [H] | 102.9
bromo: CC(CCc1ccccc1)OC(=O)CBr | [CH2]C(CCc1ccccc1)OC(=O)CBr + [H] | 103.0
methoxy: COCC(=O)OC(C)CCc1ccccc1 | [CH2]C(CCc1ccccc1)OC(=O)COC + [H] | 103.1

carbamoyl: CC(=O)Oc1ccc2c(C(N)=O)c[nH]c2c1 | CC(=O)Oc1c[c]c2c(C(N)=O)c[nH]c2c1 + [H] | 111.5
vinyl: C=Cc1c[nH]c2cc(OC(C)=O)ccc12 | C=Cc1c[nH]c2cc(OC(C)=O)c[c]c12 + [H] | 112.0
acetyl: CC(=O)Oc1ccc2c(C(C)=O)c[nH]c2c1 | CC(=O)Oc1c[c]c2c(C(C)=O)c[nH]c2c1 + [H] | 113.7
methoxy: COc1c[nH]c2cc(OC(C)=O)ccc12 | COc1c[nH]c2cc(OC(C)=O)c[c]c12 + [H] | 114.2
carboxy: CC(=O)Oc1ccc2c(C(=O)O)c[nH]c2c1 | CC(=O)Oc1c[c]c2c(C(=O)O)c[nH]c2c1 + [H] | 115.1

dimethylamino: CC(=O)OOC(=O)CN(C)C | CC(=O)OOC(=O)[CH]N(C)C + [H] | 80.8
vinyl: C=CCC(=O)OOC(C)=O | C=C[CH]C(=O)OOC(C)=O + [H] | 82.1
4-methoxyphenyl: COc1ccc(CC(=O)OOC(C)=O)cc1 | COc1ccc([CH]C(=O)OOC(C)=O)cc1 + [H] | 83.0
2-hydroxyethyl: CC(=O)OOC(=O)CCCO | CC(=O)OOC(=O)[CH]CCO + [H] | 95.8
cyanomethyl: CC(=O)OOC(=O)CCC#N | CC(=O)OOC(=O)[CH]CC#N + [H] | 96.7